# Bond lengths and angles, computed (isolated molecules, atoms numbered as in the SMILES, hydrogens last)

## CC(=O)c1c[nH]c2cc(CN)ccc12

| bond | length (Å) |
| --- | --- |
| C1-C2 | 1.511 |
| C2=O3 | 1.219 |
| C2-C4 | 1.462 |
| C4:C5 | 1.377 |
| C5:N6 | 1.364 |
| N6:C7 | 1.382 |
| C7:C8 | 1.393 |
| C8:C9 | 1.386 |
| C9-C10 | 1.509 |
| C10-N11 | 1.461 |
| C9:C12 | 1.409 |
| C12:C13 | 1.383 |
| C13:C14 | 1.401 |
| C14:C4 | 1.441 |
| C14:C7 | 1.406 |

| angle | value (degrees) |
| --- | --- |
| C1-C2-O3 | 121.0 |
| C1-C2-C4 | 117.8 |
| O3-C2-C4 | 121.3 |
| C2-C4-C5 | 126.5 |
| C2-C4-C14 | 127.0 |
| C5-C4-C14 | 106.5 |
| C4-C5-N6 | 109.7 |
| C5-N6-C7 | 109.5 |
| N6-C7-C8 | 129.4 |
| N6-C7-C14 | 107.4 |
| C8-C7-C14 | 123.2 |
| C7-C8-C9 | 117.3 |
| C8-C9-C10 | 120.6 |
| C8-C9-C12 | 120.2 |

## CP(C)[C@H]1C[C@H]2CCN[C@]2(CC(=O)N2CCCOC2)C[C@H](N)S1

| bond | length (Å) |
| --- | --- |
| C1-P2 | 1.832 |
| P2-C3 | 1.839 |
| P2-C4 | 1.859 |
| C4-C5 | 1.548 |
| C5-C6 | 1.524 |
| C6-C7 | 1.542 |
| C7-C8 | 1.535 |
| C8-N9 | 1.462 |
| N9-C10 | 1.464 |
| C10-C11 | 1.555 |
| C11-C12 | 1.514 |
| C12=O13 | 1.228 |
| C12-N14 | 1.365 |
| N14-C15 | 1.456 |
| C15-C16 | 1.525 |
| C16-C17 | 1.519 |
| C17-O18 | 1.420 |
| O18-C19 | 1.405 |
| C10-C20 | 1.527 |
| C20-C21 | 1.518 |
| C21-N22 | 1.448 |
| C21-S23 | 1.840 |
| S23-C4 | 1.814 |
| C10-C6 | 1.546 |
| C19-N14 | 1.449 |

| angle | value (degrees) |
| --- | --- |
| C1-P2-C3 | 98.5 |
| C1-P2-C4 | 100.5 |
| C3-P2-C4 | 98.9 |
| P2-C4-C5 | 111.2 |
| P2-C4-S23 | 111.0 |
| C5-C4-S23 | 116.5 |
| C4-C5-C6 | 118.6 |
| C5-C6-C7 | 110.1 |
| C5-C6-C10 | 119.0 |
| C7-C6-C10 | 103.3 |
| C6-C7-C8 | 105.4 |
| C7-C8-N9 | 104.0 |
| C8-N9-C10 | 107.4 |
| N9-C10-C11 | 113.3 |

## CO/C(CBr)=N\CC(C)(C)C

| bond | length (Å) |
| --- | --- |
| C1-O2 | 1.425 |
| O2-C3 | 1.356 |
| C3-C4 | 1.494 |
| C4-Br5 | 1.954 |
| C3=N6 | 1.265 |
| N6-C7 | 1.456 |
| C7-C8 | 1.528 |
| C8-C9 | 1.526 |
| C8-C10 | 1.525 |
| C8-C11 | 1.525 |

| angle | value (degrees) |
| --- | --- |
| C1-O2-C3 | 119.3 |
| O2-C3-C4 | 119.9 |
| O2-C3-N6 | 121.5 |
| C4-C3-N6 | 118.6 |
| C3-C4-Br5 | 110.7 |
| C3-N6-C7 | 117.6 |
| N6-C7-C8 | 111.4 |
| C7-C8-C9 | 109.6 |
| C7-C8-C10 | 108.0 |
| C7-C8-C11 | 109.9 |
| C9-C8-C10 | 109.7 |
| C9-C8-C11 | 109.9 |
| C10-C8-C11 | 109.7 |

## CO[C@]12NC[C@H]1[C@H](N)C[C@@H]2N(CN)C(=O)Nc1nc[nH]n1

| bond | length (Å) |
| --- | --- |
| C1-O2 | 1.421 |
| O2-C3 | 1.398 |
| C3-N4 | 1.458 |
| N4-C5 | 1.484 |
| C5-C6 | 1.546 |
| C6-C7 | 1.537 |
| C7-N8 | 1.461 |
| C7-C9 | 1.533 |
| C9-C10 | 1.531 |
| C10-N11 | 1.453 |
| N11-C12 | 1.445 |
| C12-N13 | 1.465 |
| N11-C14 | 1.384 |
| C14=O15 | 1.215 |
| C14-N16 | 1.386 |
| N16-C17 | 1.386 |
| C17:N18 | 1.359 |
| N18:C19 | 1.316 |
| C19:N20 | 1.341 |
| N20:N21 | 1.356 |
| C6-C3 | 1.545 |
| N21:C17 | 1.323 |
| C10-C3 | 1.548 |

| angle | value (degrees) |
| --- | --- |
| C1-O2-C3 | 115.5 |
| O2-C3-N4 | 115.7 |
| O2-C3-C6 | 121.8 |
| O2-C3-C10 | 108.3 |
| N4-C3-C6 | 90.9 |
| N4-C3-C10 | 117.2 |
| C6-C3-C10 | 102.0 |
| C3-N4-C5 | 90.4 |
| N4-C5-C6 | 89.9 |
| C5-C6-C7 | 120.5 |
| C5-C6-C3 | 84.9 |
| C7-C6-C3 | 108.3 |
| C6-C7-N8 | 111.1 |
| C6-C7-C9 | 104.3 |

## CO/C(CSC)=N/C[S@](C)=O

| bond | length (Å) |
| --- | --- |
| C1-O2 | 1.426 |
| O2-C3 | 1.344 |
| C3-C4 | 1.504 |
| C4-S5 | 1.810 |
| S5-C6 | 1.800 |
| C3=N7 | 1.273 |
| N7-C8 | 1.431 |
| C8-S9 | 1.828 |
| S9-C10 | 1.793 |
| S9=O11 | 1.486 |

| angle | value (degrees) |
| --- | --- |
| C1-O2-C3 | 116.0 |
| O2-C3-C4 | 110.3 |
| O2-C3-N7 | 120.0 |
| C4-C3-N7 | 129.7 |
| C3-C4-S5 | 112.3 |
| C4-S5-C6 | 99.9 |
| C3-N7-C8 | 118.2 |
| N7-C8-S9 | 111.8 |
| C8-S9-C10 | 97.1 |
| C8-S9-O11 | 106.5 |
| C10-S9-O11 | 106.3 |

## CO/C(CSC)=N\C[S@](C)=O

| bond | length (Å) |
| --- | --- |
| C1-O2 | 1.427 |
| O2-C3 | 1.348 |
| C3-C4 | 1.497 |
| C4-S5 | 1.813 |
| S5-C6 | 1.800 |
| C3=N7 | 1.276 |
| N7-C8 | 1.443 |
| C8-S9 | 1.826 |
| S9-C10 | 1.795 |
| S9=O11 | 1.482 |

| angle | value (degrees) |
| --- | --- |
| C1-O2-C3 | 119.7 |
| O2-C3-C4 | 120.2 |
| O2-C3-N7 | 121.0 |
| C4-C3-N7 | 118.7 |
| C3-C4-S5 | 112.1 |
| C4-S5-C6 | 99.3 |
| C3-N7-C8 | 117.1 |
| N7-C8-S9 | 109.7 |
| C8-S9-C10 | 95.5 |
| C8-S9-O11 | 106.5 |
| C10-S9-O11 | 106.7 |